Conformers, computed (isolated molecules, atoms numbered as in the SMILES, hydrogens last, ±0.1 kcal/mol)

**O=S(=O)(c1csc(C(F)(F)F)n1)[C@@H]1CN[C@@H]2CCC[C@@H]2C1**

| conformer | shape | relative energy (kcal/mol) |
| --- | --- | --- |
| 1 | O1-S2-C4-C5 -123°; S6-C7-C8-F9 -1°; O1-S2-C13-C14 -40°; S2 on C13 equatorial; C17 on C16 axial; C19 on C20 equatorial | 0.00 |
| 2 | O1-S2-C4-C5 -142°; S6-C7-C8-F9 120°; O1-S2-C13-C14 -60° | 0.15 |
| 3 | O1-S2-C4-C5 1°; S6-C7-C8-F9 121°; O1-S2-C13-C14 -180°; S2 on C13 equatorial; C17 on C16 axial; C19 on C20 equatorial | 0.51 |
| 4 | O1-S2-C4-C5 -1°; S6-C7-C8-F9 125°; O1-S2-C13-C14 178°; S2 on C13 equatorial; C17 on C16 axial; C19 on C20 equatorial | 0.53 |
| 5 | O1-S2-C4-C5 6°; S6-C7-C8-F9 64°; O1-S2-C13-C14 -58° | 0.98 |

**O=S(=O)(c1csc(C(F)(F)F)n1)[C@@H]1CN[C@H]2CCC[C@H]2C1**

| conformer | shape | relative energy (kcal/mol) |
| --- | --- | --- |
| 1 | O1-S2-C4-C5 -11°; S6-C7-C8-F9 -1°; O1-S2-C13-C14 73°; S2 on C13 equatorial; C17 on C16 equatorial; C19 on C20 axial | 0.00 |
| 2 | O1-S2-C4-C5 -118°; S6-C7-C8-F9 123°; O1-S2-C13-C14 -179°; S2 on C13 equatorial; C17 on C16 equatorial; C19 on C20 axial | 0.16 |
| 3 | O1-S2-C4-C5 8°; S6-C7-C8-F9 119°; O1-S2-C13-C14 49°; S2 on C13 equatorial; C17 on C16 equatorial; C19 on C20 axial | 0.16 |
| 4 | O1-S2-C4-C5 129°; S6-C7-C8-F9 113°; O1-S2-C13-C14 44°; S2 on C13 equatorial; C17 on C16 equatorial; C19 on C20 axial | 0.65 |

**O=C(O)[C@@H]1CCC[C@@H](CO)C1**

| conformer | shape | relative energy (kcal/mol) |
| --- | --- | --- |
| 1 | O1-C2-O3-H12 -1°; O1-C2-C4-C5 -9°; C7-C8-C9-O10 -178°; C8-C9-O10-H23 62°; C2 on C4 axial; C9 on C8 equatorial | 0.00 |
| 2 | O1-C2-O3-H12 0°; O1-C2-C4-C5 -3°; C7-C8-C9-O10 -176°; C8-C9-O10-H23 180°; C2 on C4 axial; C9 on C8 equatorial | 0.07 |
| 3 | O1-C2-O3-H12 1°; O1-C2-C4-C5 129°; C7-C8-C9-O10 63°; C8-C9-O10-H23 -72°; C2 on C4 axial; C9 on C8 equatorial | 0.11 |
| 4 | O1-C2-O3-H12 -1°; O1-C2-C4-C5 105°; C7-C8-C9-O10 -59°; C8-C9-O10-H23 -63°; C2 on C4 equatorial; C9 on C8 axial | 1.05 |
| 5 | O1-C2-O3-H12 0°; O1-C2-C4-C5 106°; C7-C8-C9-O10 -178°; C8-C9-O10-H23 61°; C2 on C4 equatorial; C9 on C8 axial | 1.10 |

**CC(=O)/C=C\c1onc(Cl)c1Cl**

| conformer | shape | relative energy (kcal/mol) |
| --- | --- | --- |
| 1 | C1-C2-C4-C5 159°; C4-C5-C6-O7 144° | 0.00 |
| 2 | C1-C2-C4-C5 48°; C4-C5-C6-O7 19° | 0.08 |
| 3 | C1-C2-C4-C5 31°; C4-C5-C6-O7 -134° | 0.54 |
| 4 | C1-C2-C4-C5 -129°; C4-C5-C6-O7 23° | 0.57 |

**Cc1ccncc1/C(=N/C(=N/O)[C@@H]1CNCO1)Nc1ccccc1**

| conformer | shape | relative energy (kcal/mol) |
| --- | --- | --- |
| 1 | C6-C7-C8-N9 -125°; C8-N9-C10-N11 -17°; C10-N11-O12-H31 -179°; N9-C10-C13-C14 84°; C7-C8-N18-C19 19°; hydrogen bond N18-H···N11 1.88 Å | 0.00 |
| 2 | C6-C7-C8-N9 132°; C8-N9-C10-N11 21°; C10-N11-O12-H31 -175°; N9-C10-C13-C14 115°; C7-C8-N18-C19 -27°; hydrogen bond N18-H···N11 1.89 Å | 2.01 |
| 3 | C6-C7-C8-N9 130°; C8-N9-C10-N11 -57°; C10-N11-O12-H31 -176°; N9-C10-C13-C14 78°; C7-C8-N18-C19 165° | 3.24 |
| 4 | C6-C7-C8-N9 54°; C8-N9-C10-N11 92°; C10-N11-O12-H31 -179°; N9-C10-C13-C14 -143°; C7-C8-N18-C19 20°; hydrogen bond N15-H···O12 2.21 Å; hydrogen bond N18-H···O17 2.04 Å | 4.59 |
| 5 | C6-C7-C8-N9 55°; C8-N9-C10-N11 -14°; C10-N11-O12-H31 -16°; N9-C10-C13-C14 -40°; C7-C8-N18-C19 15°; hydrogen bond O12-H···O17 1.72 Å; hydrogen bond N18-H···N11 1.82 Å | 5.40 |

**Cc1ccncc1/C(=N/C(=N\O)[C@@H]1CNCO1)Nc1ccccc1**

| conformer | shape | relative energy (kcal/mol) |
| --- | --- | --- |
| 1 | C6-C7-C8-N9 130°; C8-N9-C10-N11 -90°; C10-N11-O12-H31 -180°; N9-C10-C13-C14 49°; C7-C8-N18-C19 -27°; hydrogen bond N18-H···O17 2.11 Å | 0.00 |
| 2 | C6-C7-C8-N9 -118°; C8-N9-C10-N11 -60°; C10-N11-O12-H31 -174°; N9-C10-C13-C14 61°; C7-C8-N18-C19 17°; hydrogen bond N18-H···O12 2.01 Å | 0.24 |
| 3 | C6-C7-C8-N9 -126°; C8-N9-C10-N11 -62°; C10-N11-O12-H31 -174°; N9-C10-C13-C14 59°; C7-C8-N18-C19 21°; hydrogen bond N18-H···O12 2.04 Å | 1.24 |
| 4 | C6-C7-C8-N9 54°; C8-N9-C10-N11 91°; C10-N11-O12-H31 178°; N9-C10-C13-C14 -158°; C7-C8-N18-C19 19°; hydrogen bond N18-H···O17 2.01 Å | 1.99 |
| 5 | C6-C7-C8-N9 130°; C8-N9-C10-N11 65°; C10-N11-O12-H31 172°; N9-C10-C13-C14 62°; C7-C8-N18-C19 -24°; hydrogen bond N18-H···O12 2.07 Å | 2.82 |